## Isomers, computed (gas phase, 298.15 K)

### C12H12ClNO3 (±3 kJ/mol)

| isomer | enthalpy above the lowest of these (kJ/mol) |
| --- | --- |
| CC(=O)NCC(=O)/C=C(\O)c1ccc(Cl)cc1 | 0 |
| C=C[C@@H](OC(=O)CC(N)=O)c1ccc(Cl)cc1 | 27 |
| CC(=O)NCC(=O)C(=O)Cc1ccc(Cl)cc1 | 35 |
| C=CO[C@@H](/C=C/CCl)c1ccc([N+](=O)[O-])cc1 | 457 |

### C9H17ClN4O (±1 kJ/mol)

| isomer | enthalpy above the lowest of these (kJ/mol) |
| --- | --- |
| CN(C)[C@@]1(Cl)CCC[C@H](C#N)N[C@@H]1NO | 0 |
| CN(C)[C@@]1(Cl)CCC[C@H](C#N)N[C@H]1NO | 6 |
| CN(C)[C@@]1(Cl)CCC[C@@H](C#N)N[C@@H]1NO | 12 |
| CN(C)[C@@]1(Cl)CCC[C@@H](C#N)N[C@H]1NO | 14 |

### C8H14O (±0.8 kJ/mol)

| isomer | enthalpy above the lowest of these (kJ/mol) |
| --- | --- |
| C[C@@H]1CCC[C@H](C=O)C1 | 0 |
| C[C@@H]1CCC[C@@H](C=O)C1 | 1 |

### C7H15NO2S (±0.9 kJ/mol)

| isomer | enthalpy above the lowest of these (kJ/mol) |
| --- | --- |
| CN(/C=C/CCO)C[S@@](C)=O | 0 |
| CN(/C=C\CCO)C[S@@](C)=O | 13 |

### C9H6ClN5O2S (±1.2 kJ/mol)

| isomer | enthalpy above the lowest of these (kJ/mol) |
| --- | --- |
| COC(=O)c1cc(Cl)cc(/C=N/c2nnns2)n1 | 0 |
| COC(=O)c1cc(Cl)cc(/C=N\c2nnns2)n1 | 12 |

### C5H9F3N2O (±0.9 kJ/mol)

| isomer | enthalpy above the lowest of these (kJ/mol) |
| --- | --- |
| CN(C)/C=N/COC(F)(F)F | 0 |
| CN(C)/C=N\COC(F)(F)F | 37 |

### C21H32O3 (±1.4 kJ/mol)

| isomer | enthalpy above the lowest of these (kJ/mol) |
| --- | --- |
| CO[C@@H](O)c1ccc(C)cc1OCC[C@@H]1CC[C@H]2CCCC[C@@H]2C1 | 0 |
| CO[C@@H](O)c1ccc(C)cc1OCC[C@@H]1CC[C@@H]2CCCC[C@H]2C1 | 7 |
| CO[C@@H](O)c1ccc(C)cc1OCC[C@H]1CC[C@@H]2CCCC[C@@H]2C1 | 11 |
| CO[C@@H](O)c1ccc(C)cc1OCC[C@@H]1CC[C@H]2CCCC[C@H]2C1 | 15 |

### C12H14N2O2 (±1.1 kJ/mol)

| isomer | enthalpy above the lowest of these (kJ/mol) |
| --- | --- |
| N[C@@H]1C=CCC[C@H]1c1ccc([N+](=O)[O-])cc1 | 0 |
| N[C@@H]1C=CCC[C@@H]1c1ccc([N+](=O)[O-])cc1 | 3 |